Tautomers, computed (isolated molecules, 298.15 K, ±0.4 kcal/mol)

tautomer A	tautomer B	ΔH (A to B) (kcal/mol)	ΔG (A to B) (kcal/mol)
N#Cc1nc(O)cs1	N#CC1=NC(=O)CS1	4.8	4.3
NC1CCCC(C(=O)O)N1	NC1CCCC(=C(O)O)N1	20.2	19.8
Oc1coc(F)n1	O=C1COC(F)=N1	-10.2	-10.1